Computed positions (Å), a relaxed molecule. Atoms in the order of the SMILES, hydrogens last

11
C4H4N2O
N 1.997 1.462 -3.242
C 1.378 1.366 -2.262
N 0.655 1.367 -1.131
C 0.379 0.220 -0.607
C -0.388 0.129 0.600
C -0.665 -1.078 1.122
O -1.366 -1.321 2.237
H 0.718 -0.710 -1.065
H -0.728 1.047 1.060
H -0.322 -1.993 0.659
H -1.657 -0.490 2.626

Bonds of each atom but hydrogen, with their lengths:
N1: C2 1.163
C2: N1 1.163, N3 1.342
N3: C2 1.342, C4 1.291
C4: N3 1.291, C5 1.433, H8 1.091
C5: C4 1.433, C6 1.344, H9 1.082
C6: C5 1.344, O7 1.339, H10 1.081
O7: C6 1.339, H11 0.963

Double bonds: N3=C4, C5=C6
Triple bond: N1#C2

N3=C4 E: C2 and C5 on opposite sides
C5=C6 E: C4 and O7 on opposite sides

SMILES: N#C/N=C/C=C/O